Bonds broken and formed (calculated, gas phase, 298.15 K, bond dissociation enthalpies in kcal/mol, ±0.5 kcal/mol)

c1cc2c(cn1)CCC2 + CCl → C + ClC1CCc2cnccc21: ΔH -5.8 kcal/mol
  broken: H-C in c1cc2c(cn1)CCC2 87.7, C-Cl in CCl 83.6
  formed: H-C in C 104.7, C-Cl in ClC1CCc2cnccc21 72.4